## Car of single atoms of C, Cl and Mg, C9Cl8Mg9, calculated

Start (Å):
Cl (-6.70, 0.00, 0.04); C (-4.67, 0.01, -0.01); C (-2.77, 0.06, 0.06); Cl (-0.86, -0.01, 0.00); Cl (1.30, 0.06, -0.02); C (3.18, 0.00, 0.10); Mg (5.18, 0.05, -0.00); Cl (6.76, 0.44, -0.07); C (6.74, 2.45, -0.04); Cl (5.07, 2.68, -0.04); C (3.19, 3.06, 0.01); Mg (2.38, 4.76, -0.07); Mg (0.63, 5.42, 0.09); Mg (-1.12, 5.35, -0.03); Cl (-2.88, 4.88, -0.00); Mg (-3.86, 3.28, -0.02); C (-5.44, 2.59, -0.15); Cl (-6.70, 2.05, -0.04); C (-2.00, -2.11, 0.06); C (-6.00, -1.95, 0.05); Mg (-4.87, -3.67, -0.04); Mg (-3.22, -3.62, 0.09); C (5.94, -2.05, 0.03); Mg (2.14, -2.03, 0.02); Mg (3.23, -3.67, -0.00); Cl (4.94, -3.75, 0.02)

Relaxed: C9Cl8Mg9
Energy released: 67.7 eV, ±2%

Relaxed positions (Å):
Cl -9.58 0.62 -0.07
C -4.04 0.47 0.91
C -2.89 0.10 1.30
Cl -0.88 -0.22 3.09
Cl 2.81 1.74 1.88
C 1.98 0.81 0.16
Mg 6.05 0.51 -1.24
Cl 8.92 2.59 -2.66
C 7.46 1.98 -2.03
Cl 6.08 3.21 -2.24
C 4.78 2.25 -1.76
Mg 2.94 2.28 -0.91
Mg 0.06 0.56 0.81
Mg -2.91 1.87 -0.43
Cl -4.78 2.26 -1.77
Mg -5.92 1.47 0.23
C -6.96 -0.54 -0.06
Cl -6.87 3.07 1.42
C -1.66 -0.50 1.43
C -8.08 -0.02 -0.08
Mg -5.15 -1.45 0.47
Mg -2.56 -2.43 0.91
C 5.33 -1.10 -0.14
Mg 3.64 -0.34 0.72
Mg 5.10 -3.04 -0.85
Cl 6.72 -1.88 0.91

* * *

## House of single atoms of C, H and S, C5H4S6

Start (Å):
S -2.84 -0.07 0.06
C -0.16 -0.09 -0.05
S 1.12 0.01 -0.02
H 2.52 -0.02 0.03
C 2.79 0.97 -0.01
S 2.90 2.25 0.01
H 2.88 3.57 -0.01
C 1.89 4.62 0.06
S 0.96 5.53 -0.04
H 0.07 6.45 -0.03
C -0.85 5.79 -0.02
S -1.79 4.80 0.01
H -2.67 3.93 -0.05
C -2.77 2.58 0.02
S -2.75 1.30 -0.06

Relaxed: C2H2S2, CHS2, CHS and CS
Energy released: 4130 kJ/mol, ±2%

Relaxed positions (Å):
S (-2.69, 1.88, 1.02); C (-0.56, -0.06, -1.37); S (0.95, 0.08, -1.10); H (5.45, 0.82, -1.28); C (4.62, 0.59, -0.62); S (3.96, 1.36, 0.56); H (0.55, 2.77, 1.22); C (1.14, 3.09, 0.35); S (0.58, 4.49, -0.23); H (-1.35, 5.93, 0.25); C (-0.86, 5.09, 0.73); S (-1.34, 4.42, 2.11); H (-3.65, 4.56, -0.10); C (-3.06, 4.02, -0.83); S (-2.43, 2.55, -0.81)

* * *

## Spring of single atoms of C, H, N and O, C7H6N6O6

Start (Å):
C 1.85 0.05 0.06
N 1.51 1.10 0.31
O 0.52 1.75 0.52
H -0.65 1.78 0.81
C -1.58 1.01 1.02
N -1.76 -0.23 1.26
O -1.24 -1.25 1.44
H -0.30 -1.81 1.79
C 0.86 -1.71 1.96
N 1.66 -0.89 2.11
O 1.83 0.27 2.46
H 1.24 1.40 2.71
C 0.11 1.78 2.91
N -0.94 1.52 3.16
O -1.66 0.73 3.48
H -1.77 -0.32 3.74
C -1.15 -1.38 3.95
N 0.05 -1.89 4.09
O 0.93 -1.51 4.39
H 1.70 -0.49 4.70
C 1.74 0.52 4.94
N 0.97 1.42 5.11
O -0.26 1.89 5.38
H -1.16 1.32 5.65
C -1.75 0.21 5.94

Relaxed: C3H2N2O2 and 4 CHNO
Energy released: 31.4 eV, ±2%

Relaxed positions (Å):
C 1.24 2.70 -1.05
N 0.77 2.44 0.00
O 0.12 2.20 1.14
H -2.98 0.38 0.10
C -2.65 -0.47 0.63
N -2.32 -1.35 1.31
O -1.96 -2.28 2.00
H 0.08 -2.50 1.54
C 1.02 -2.03 1.34
N 1.94 -1.33 1.19
O 2.90 -0.63 1.02
H 1.95 1.36 1.73
C 0.94 1.55 2.08
N 0.48 1.23 3.18
O -1.74 0.71 3.39
H -1.27 -1.85 3.94
C -0.64 -1.87 4.80
N 0.08 -1.86 5.71
O 0.84 -1.85 6.66
H 1.18 0.12 6.90
C 1.07 1.15 6.64
N 0.86 2.20 6.19
O 0.65 3.31 5.73
H -0.95 2.42 4.14
C -0.85 1.49 3.57